## Isomers, computed (isolated molecules, 298.15 K)

### C5H3F3N2S (±0.5 kcal/mol)

| isomer | enthalpy above the lowest of these (kcal/mol) |
| --- | --- |
| FC(F)(F)c1cnc(S)nc1 | 0.0 |
| FC(F)(F)c1nccc(S)n1 | 0.8 |

### C7H6O2S (±0.2 kcal/mol)

| isomer | enthalpy above the lowest of these (kcal/mol) |
| --- | --- |
| O=C(O)/C=C/c1cccs1 | 0.0 |
| O=C(O)/C=C\c1cccs1 | 4.2 |

### C10H18 (±0.2 kcal/mol)

| isomer | enthalpy above the lowest of these (kcal/mol) |
| --- | --- |
| C=CC[C@H]1CC[C@H](C)CC1 | 0.0 |
| C=CC[C@H]1CC[C@@H](C)CC1 | 1.6 |

### C8H15NO3 (±0.2 kcal/mol)

| isomer | enthalpy above the lowest of these (kcal/mol) |
| --- | --- |
| CO/C(CC(C)=O)=N/CCCO | 0.0 |
| CO/C(CC(C)=O)=N\CCCO | 3.2 |